One bond to hydrogen stretched or pressed, calculated positions (Å) and forces (meV/Å, ±9). Atoms in the order of the SMILES, hydrogens last

molecule	bond	relaxed length (Å)	length (Å)	force on H, away from its neighbour (meV/Å)	energy above the relaxed shape (meV)
CN(C)CC(=O)/C=C(/N)O	C3–H14	1.101	1.212	-2432	151
C[Si](C)(C)/C=C\C=C\C#N	C8–H23	1.082	1.406	-4760	1043
O=C=C(CC=O)CC(=O)O	C5–H13	1.105	1.017	3417	138
CC(=O)C[C@@H]1C=CCC[C@H]1[N+](=O)[O-]	C9–H25	1.089	1.199	-2618	158
COc1ccc(-c2cc(SC)n[nH]2)cc1	C1–H18	1.091	1.201	-2599	159
N[C@@H](CCCO)c1ccncc1	C3–H17	1.096	1.008	3596	145
OCCC[C@@H](O)[C@H](O)Br	C5–H17	1.094	1.204	-2542	155

## CN(C)CC(=O)/C=C(/N)O

atom x y z Fx Fy Fz
C1 1.889 -1.342 -1.853 26 21 -1
N2 0.802 -0.886 -1.004 -48 -239 73
C3 -0.124 -1.977 -0.752 1078 -1520 929
C4 1.321 -0.361 0.244 2 5 26
C5 0.318 0.442 1.046 -16 12 10
O6 0.511 0.530 2.284 -6 3 -24
C7 -0.750 1.088 0.384 14 -7 5
C8 -1.621 1.853 1.142 -5 4 -19
N9 -2.693 2.493 0.633 11 -9 -23
O10 -1.475 1.989 2.436 -9 0 4
H11 2.559 -0.513 -2.071 -11 1 -5
H12 2.475 -2.148 -1.385 -24 6 11
H13 1.484 -1.717 -2.791 -3 -3 -8
H14 0.415 -2.908 -0.193 -1097 1861 -1117
H15 -0.945 -1.630 -0.129 31 -69 87
H16 -0.533 -2.333 -1.696 60 -83 39
H17 2.149 0.315 0.021 8 14 -4
H18 1.714 -1.147 0.906 -18 -4 -25
H19 -0.875 0.982 -0.680 -2 4 5
H20 -3.156 3.163 1.218 -5 4 3
H21 -2.776 2.589 -0.361 3 1 33
H22 -0.645 1.431 2.655 12 -2 -1

## C[Si](C)(C)/C=C\C=C\C#N

atom x y z Fx Fy Fz
C1 -1.384 -1.351 0.855 -20 31 2
Si2 -1.206 -0.006 -0.431 -4 0 25
C3 -2.889 0.665 -0.873 -10 13 12
C4 -0.376 -0.679 -1.962 -19 -32 7
C5 -0.225 1.437 0.265 -38 17 -15
C6 1.044 1.448 0.719 -45 -4 -16
C7 1.912 0.289 0.750 168 406 153
C8 3.176 0.339 1.208 1678 3367 1400
C9 4.017 -0.813 1.231 -53 467 91
N10 4.707 -1.743 1.253 76 -120 -2
H11 -0.425 -1.792 1.128 20 -12 8
H12 -2.022 -2.152 0.480 -2 -13 -8
H13 -1.840 -0.960 1.766 5 1 -11
H14 -2.812 1.463 -1.612 -1 -5 -3
H15 -3.525 -0.117 -1.290 -2 -4 -7
H16 -3.395 1.071 0.005 10 -5 -6
H17 0.607 -1.100 -1.749 13 -1 0
H18 -0.984 -1.469 -2.407 6 10 7
H19 -0.246 0.104 -2.708 3 20 -22
H20 -0.741 2.394 0.310 9 -17 -1
H21 1.482 2.369 1.093 20 -19 3
H22 1.526 -0.657 0.390 55 -35 11
H23 3.729 1.539 1.689 -1870 -4063 -1629

## O=C=C(CC=O)CC(=O)O

atom x y z Fx Fy Fz
O1 1.769 -2.138 -1.925 17 -24 -21
C2 1.167 -1.450 -1.205 -28 45 31
C3 0.488 -0.675 -0.389 10 -22 -33
C4 -0.348 -1.300 0.692 64 44 -22
C5 0.071 -0.925 2.092 1619 1106 -2450
O6 0.997 -0.203 2.366 251 186 19
C7 0.575 0.816 -0.554 17 -15 -14
C8 -0.751 1.458 -0.878 14 12 4
O9 -1.821 0.909 -0.911 -27 -15 -4
O10 -0.600 2.775 -1.114 -42 29 -13
H11 -1.397 -1.012 0.578 -16 2 -8
H12 -0.331 -2.391 0.631 6 -12 -8
H13 -0.510 -1.324 2.825 -1925 -1322 2495
H14 1.277 1.090 -1.341 -6 2 15
H15 0.946 1.279 0.363 1 3 -3
H16 -1.483 3.124 -1.292 44 -17 11

## CC(=O)C[C@@H]1C=CCC[C@H]1[N+](=O)[O-]

atom x y z Fx Fy Fz
C1 -0.025 -0.170 -3.863 23 13 40
C2 -0.609 -0.319 -2.483 -29 -6 -11
O3 -1.791 -0.513 -2.302 25 8 2
C4 0.372 -0.221 -1.332 -19 -7 -4
C5 -0.292 -0.226 0.041 -3 3 16
C6 -1.066 1.043 0.283 -19 23 -1
C7 -1.068 1.706 1.441 -2 -25 -21
C8 -0.334 1.238 2.664 34 -17 87
C9 0.123 -0.209 2.522 1551 -530 1646
C10 0.743 -0.391 1.149 97 -11 52
N11 1.357 -1.756 1.039 15 -1 15
O12 0.637 -2.716 1.263 -19 -7 -4
O13 2.536 -1.822 0.720 -2 6 0
H14 -0.793 -0.337 -4.611 -19 -8 -16
H15 0.390 0.832 -3.977 -2 -4 -4
H16 0.795 -0.875 -4.003 3 -1 -3
H17 1.061 -1.065 -1.435 12 -10 1
H18 0.981 0.677 -1.464 8 15 -3
H19 -0.978 -1.076 0.086 -10 -8 -6
H20 -1.648 1.414 -0.551 7 -7 6
H21 -1.632 2.627 1.519 4 -9 7
H22 -0.980 1.334 3.539 13 -5 -19
H23 0.524 1.890 2.849 12 15 3
H24 -0.725 -0.887 2.611 72 -21 79
H25 0.916 -0.492 3.376 -1737 597 -1866
H26 1.578 0.292 1.001 -11 -5 5

## COc1ccc(-c2cc(SC)n[nH]2)cc1

atom x y z Fx Fy Fz
C1 1.334 -5.057 1.049 -2184 -86 716
O2 1.377 -4.310 -0.151 -55 -75 142
C3 0.956 -3.021 -0.088 2 7 -2
C4 1.002 -2.308 -1.288 2 16 21
C5 0.590 -0.989 -1.326 8 9 -10
C6 0.130 -0.344 -0.171 -12 -9 9
C7 -0.308 1.050 -0.200 -7 12 -2
C8 -1.266 1.721 0.534 28 -12 -26
C9 -1.225 3.048 0.051 -2 4 -10
S10 -2.243 4.356 0.599 3 2 9
C11 -1.603 5.688 -0.425 23 -9 -9
N12 -0.314 3.201 -0.904 -2 -3 -6
N13 0.221 1.967 -1.045 1 -9 13
C14 0.090 -1.068 1.017 5 11 -23
C15 0.494 -2.398 1.069 1 -4 -2
H16 1.692 -6.049 0.798 -92 -11 8
H17 1.983 -4.618 1.809 -108 17 36
H18 0.214 -5.131 1.475 2434 140 -901
H19 1.353 -2.811 -2.177 -1 -6 -7
H20 0.601 -0.460 -2.271 -2 -9 5
H21 -1.923 1.309 1.277 -10 -5 17
H22 -1.736 5.455 -1.477 3 -1 2
H23 -0.549 5.853 -0.218 -20 0 -6
H24 -2.179 6.571 -0.162 -6 14 7
H25 1.003 1.846 -1.661 -8 1 7
H26 -0.248 -0.582 1.921 -4 3 13
H27 0.453 -2.926 2.008 2 0 -3

## N[C@@H](CCCO)c1ccncc1

atom x y z Fx Fy Fz
N1 -0.421 -1.542 0.548 13 -1 -13
C2 0.220 -0.240 0.308 61 44 60
C3 0.553 -0.081 -1.178 2676 986 1803
C4 1.795 -0.822 -1.674 75 16 39
C5 1.714 -2.342 -1.710 -22 -1 -18
O6 1.792 -2.949 -0.440 -6 -1 -5
C7 -0.620 0.912 0.814 -6 -12 7
C8 -0.232 1.653 1.924 -24 11 -24
C9 -1.043 2.692 2.370 15 -27 -24
N10 -2.194 3.035 1.790 -4 0 10
C11 -2.564 2.318 0.723 15 2 15
C12 -1.825 1.264 0.206 20 4 10
H13 -1.295 -1.591 0.039 -15 -6 1
H14 -0.655 -1.636 1.529 -9 -3 2
H15 1.156 -0.244 0.872 -6 -3 16
H16 0.692 0.984 -1.372 65 7 45
H17 -0.249 -0.362 -1.721 -2857 -1015 -1934
H18 1.996 -0.478 -2.693 -1 1 10
H19 2.657 -0.538 -1.067 7 -11 -21
H20 2.556 -2.726 -2.286 -3 1 10
H21 0.798 -2.647 -2.234 14 1 7
H22 0.983 -2.686 0.031 6 -1 4
H23 0.694 1.430 2.439 5 2 2
H24 -0.752 3.277 3.232 -4 15 15
H25 -3.497 2.608 0.260 -14 -2 -9
H26 -2.190 0.735 -0.665 -1 -7 -7

## OCCC[C@@H](O)[C@H](O)Br

atom x y z Fx Fy Fz
O1 2.002 -0.591 -1.211 9 1 -32
C2 1.345 -1.722 -0.628 9 -23 25
C3 0.778 -1.329 0.721 -11 -7 -21
C4 -0.494 -0.477 0.714 116 47 70
C5 -0.315 0.979 0.293 1742 944 1086
O6 -0.089 1.124 -1.094 1 22 152
C7 -1.600 1.752 0.561 69 98 74
O8 -2.572 1.458 -0.358 15 -28 -43
Br9 -1.184 3.699 0.567 -22 -2 -5
H10 2.423 -0.863 -2.028 -12 4 19
H11 0.549 -2.076 -1.289 2 3 3
H12 2.070 -2.527 -0.495 -12 18 -6
H13 1.565 -0.829 1.290 -14 6 0
H14 0.554 -2.258 1.248 -4 -8 -1
H15 -0.891 -0.478 1.733 3 6 -24
H16 -1.253 -0.933 0.075 -1 9 -12
H17 0.578 1.479 0.927 -1904 -1072 -1300
H18 0.728 0.652 -1.312 19 -21 5
H19 -1.991 1.579 1.557 14 -2 -8
H20 -2.120 1.409 -1.212 -23 6 16